Bond dissociation enthalpy by substituent (calculated, isolated molecules, 298.15 K, machine-learned potential, ±0.02 eV):

substituent: molecule; product; bond dissociation enthalpy (eV)
methoxycarbonyl: COC(=O)CNC(=O)CCc1ccccc1; COC(=O)C[N]C(=O)CCc1ccccc1 + [H]; 4.631
methylthio: CSCNC(=O)CCc1ccccc1; CSC[N]C(=O)CCc1ccccc1 + [H]; 4.653
acetyl: CC(=O)CNC(=O)CCc1ccccc1; CC(=O)C[N]C(=O)CCc1ccccc1 + [H]; 4.674
fluoro: O=C(CCc1ccccc1)NCF; O=C(CCc1ccccc1)[N]CF + [H]; 4.705
carbamoyl: NC(=O)CNC(=O)CCc1ccccc1; NC(=O)C[N]C(=O)CCc1ccccc1 + [H]; 4.738

4-methoxyphenyl: COc1ccc(CCC2CO2)cc1; COc1ccc([CH]CC2CO2)cc1 + [H]; 3.847
4-pyridyl: c1cc(CCC2CO2)ccn1; [CH](CC1CO1)c1ccncc1 + [H]; 3.876
carboxy: O=C(O)CCC1CO1; O=C(O)[CH]CC1CO1 + [H]; 4.119
difluoromethyl: FC(F)CCC1CO1; FC(F)[CH]CC1CO1 + [H]; 4.407
H: CCC1CO1; [CH2]CC1CO1 + [H]; 4.414

methoxycarbonyl: CCOC(=O)C(O)C(=O)OC; [CH2]C + COC(=O)C(O)C([O])=O; 3.944
formyl: CCOC(=O)C(O)C=O; [CH2]C + [O]C(=O)C(O)C=O; 3.978
ethyl: CCOC(=O)C(O)CC; [CH2]C + CCC(O)C([O])=O; 4.001
H: CCOC(=O)CO; [CH2]C + [O]C(=O)CO; 4.030
nitro: CCOC(=O)C(O)[N+](=O)[O-]; [CH2]C + [O]C(=O)C(O)[N+](=O)[O-]; 4.136